Conformers, calculated (gas phase, atoms numbered as in the SMILES, hydrogens last, ±0.1 kcal/mol)

**CCC[Si@](C)(CC=O)[C@H]1CN[C@H]2O[C@H](O)C[C@H]21**

conformer	shape	ΔE (kcal/mol)
1	C1-C2-C3-Si4 177°; C2-C3-Si4-C5 -63°; C3-Si4-C6-C7 -61°; Si4-C6-C7-O8 -99°; C3-Si4-C9-C10 56°	0.00
2	C1-C2-C3-Si4 -177°; C2-C3-Si4-C5 46°; C3-Si4-C6-C7 57°; Si4-C6-C7-O8 86°; C3-Si4-C9-C10 -176°	0.59
3	C1-C2-C3-Si4 176°; C2-C3-Si4-C5 34°; C3-Si4-C6-C7 59°; Si4-C6-C7-O8 -94°; C3-Si4-C9-C10 -55°	0.63
4	C1-C2-C3-Si4 176°; C2-C3-Si4-C5 -60°; C3-Si4-C6-C7 63°; Si4-C6-C7-O8 -89°; C3-Si4-C9-C10 -63°	0.75
5	C1-C2-C3-Si4 -180°; C2-C3-Si4-C5 -179°; C3-Si4-C6-C7 162°; Si4-C6-C7-O8 94°; C3-Si4-C9-C10 96°	0.81

**CCC[Si@](C)(CC=O)[C@H]1CN[C@H]2O[C@H](O)C[C@@H]21**

conformer	shape	ΔE (kcal/mol)
1	C1-C2-C3-Si4 175°; C2-C3-Si4-C5 -174°; C3-Si4-C6-C7 -69°; Si4-C6-C7-O8 -83°; C3-Si4-C9-C10 -179°	0.00
2	C1-C2-C3-Si4 -179°; C2-C3-Si4-C5 -62°; C3-Si4-C6-C7 153°; Si4-C6-C7-O8 93°; C3-Si4-C9-C10 48°	0.27
3	C1-C2-C3-Si4 -177°; C2-C3-Si4-C5 63°; C3-Si4-C6-C7 -57°; Si4-C6-C7-O8 86°; C3-Si4-C9-C10 49°	0.42
4	C1-C2-C3-Si4 -177°; C2-C3-Si4-C5 60°; C3-Si4-C6-C7 -180°; Si4-C6-C7-O8 89°; C3-Si4-C9-C10 -64°	0.49